**Geometry and vibrations of NC/C=C/[C@@H](O)c1ccco1, C8H11NO2, computed (gas phase, Å, at the energy minimum)**

22
C8H11NO2
C 0.9773 -1.2653 1.0535
H -0.8727 1.3130 1.5402
H -0.9631 2.0985 -3.6802
C -0.8846 3.2191 -1.8244
O -0.6489 2.8879 -0.5254
C -0.4146 1.5410 -0.4979
H -0.2807 -4.3315 0.7388
H 1.1719 2.4012 1.2122
H 1.4676 -3.1167 1.9447
H -1.0355 -0.9786 0.5399
C -0.8144 2.1232 -2.6157
C -0.0936 -0.5165 0.8064
O 1.1706 1.4461 1.3069
H -0.3614 -0.0070 -2.0131
C -0.0917 0.9792 0.8454
H 1.6326 -3.0891 0.2029
C -0.5039 1.0252 -1.7483
H -0.9316 -3.1193 1.5984
N -0.3384 -3.3248 0.8043
H 1.9121 -0.7801 1.3032
H -1.0860 4.2566 -2.0151
C 0.9891 -2.7622 1.0232

Frequencies (harmonic, cm-1): 44, 57, 64, 137, 181, 206, 241, 255, 289, 302, 359, 434, 553, 610, 648, 704, 743, 753, 822, 843, 871, 885, 898, 908, 954, 984, 1007, 1024, 1030, 1102, 1124, 1140, 1169, 1182, 1216, 1234, 1255, 1294, 1329, 1334, 1361, 1406, 1431, 1443, 1506, 1546, 1641, 1657, 1737, 2976, 2987, 3048, 3182, 3186, 3260, 3272, 3292, 3502, 3591, 3838
Zero-point energy: 114.4 kcal/mol
Entropy at 298.15 K (vibrations below 60 cm^-1 counted as 60): 437.5 J/(mol K)
Rotational constants (GHz): 2.373, 0.558, 0.481